Calculated bonds broken and formed (gas phase, 298.15 K, bond dissociation enthalpies in kJ/mol, ±2 kJ/mol)

NCOC(=O)CS + CCl → CS + NCOC(=O)CCl
Broken: S-C in NCOC(=O)CS 290, C-Cl in CCl 350
Formed: S-C in CS 311, C-Cl in NCOC(=O)CCl 320
ΔH = 640 - 631 = 9 kJ/mol